# Enthalpies of isomers of C6H9NO4 (calculated, gas phase, 298.15 K, machine-learned potential, ±0.5 kcal/mol)

| isomer | ΔH relative to the lowest isomer listed (kcal/mol) |
| --- | --- |
| O=CCC(=O)O/N=C/CCO | 57.3 |
| O=C[C@@H](/C=C/[N+](=O)[O-])CCO | 99.0 |
| COC(=O)N1C[C@@H](O)CC1=O | 0.0 |
| COC(=O)/C=N/CCC(=O)O | 12.1 |
| C=C[C@@H](O/C=C\OC)[N+](=O)[O-] | 125.3 |
| C=C[C@@H](C)OC(=O)C[N+](=O)[O-] | 84.0 |
| N#C[C@@](O)(CO)CCC(=O)O | 6.8 |
| CC(=O)ON1C[C@@H](O)CC1=O | 33.3 |